# Bond lengths and angles (calculated, gas phase, atoms numbered as in the SMILES, hydrogens last)

## c1cc(CCC[C@]23CCCCCC[C@H]2CCCSC3)cnn1

bond,length (Å)
C1:C2,1.394
C2:C3,1.379
C3-C4,1.500
C4-C5,1.535
C5-C6,1.525
C6-C7,1.544
C7-C8,1.553
C8-C9,1.539
C9-C10,1.534
C10-C11,1.525
C11-C12,1.524
C12-C13,1.532
C13-C14,1.546
C14-C15,1.546
C15-C16,1.534
C16-C17,1.524
C17-S18,1.805
S18-C19,1.809
C3:C20,1.400
C20:N21,1.328
N21:N22,1.335
N22:C1,1.329
C14-C7,1.559
C19-C7,1.538

angle,value (degrees)
C2-C1-N22,124.0
C1-C2-C3,117.8
C2-C3-C4,123.9
C2-C3-C20,115.3
C4-C3-C20,120.8
C3-C4-C5,111.3
C4-C5-C6,111.5
C5-C6-C7,117.4
C6-C7-C8,105.9
C6-C7-C14,110.7
C6-C7-C19,106.6
C8-C7-C14,112.8
C8-C7-C19,106.8
C14-C7-C19,113.5

## c1cc(CCC[C@]23CCO[C@@H]2CCCSC3)ncn1

bond,length (Å)
C1:C2,1.382
C2:C3,1.394
C3-C4,1.501
C4-C5,1.533
C5-C6,1.523
C6-C7,1.530
C7-C8,1.537
C8-C9,1.522
C9-O10,1.426
O10-C11,1.430
C11-C12,1.521
C12-C13,1.539
C13-C14,1.527
C14-S15,1.811
S15-C16,1.803
C3:N17,1.337
N17:C18,1.335
C18:N19,1.330
N19:C1,1.337
C11-C7,1.539
C16-C7,1.527

angle,value (degrees)
C2-C1-N19,122.5
C1-C2-C3,117.5
C2-C3-C4,121.5
C2-C3-N17,120.7
C4-C3-N17,117.7
C3-C4-C5,111.6
C4-C5-C6,111.6
C5-C6-C7,115.4
C6-C7-C8,111.7
C6-C7-C11,111.1
C6-C7-C16,113.4
C8-C7-C11,99.4
C8-C7-C16,109.1
C11-C7-C16,111.3

## c1cc(CCC[C@H]2CC[C@@H]2CNc2cncc3c2NCC3)c[nH]1

bond,length (Å)
C1:C2,1.375
C2:C3,1.425
C3-C4,1.499
C4-C5,1.526
C5-C6,1.525
C6-C7,1.520
C7-C8,1.549
C8-C9,1.546
C9-C10,1.548
C10-C11,1.521
C11-N12,1.448
N12-C13,1.386
C13:C14,1.401
C14:N15,1.338
N15:C16,1.338
C16:C17,1.383
C17:C18,1.386
C18-N19,1.398
N19-C20,1.482
C20-C21,1.537
C3:C22,1.377
C22:N23,1.370
N23:C1,1.367
C10-C7,1.551
C18:C13,1.397
C21-C17,1.507

angle,value (degrees)
C2-C1-N23,107.5
C1-C2-C3,107.9
C2-C3-C4,126.8
C2-C3-C22,106.7
C4-C3-C22,126.6
C3-C4-C5,113.0
C4-C5-C6,113.9
C5-C6-C7,114.2
C6-C7-C8,113.3
C6-C7-C10,113.7
C8-C7-C10,88.9
C7-C8-C9,89.2
C8-C9-C10,89.1
C9-C10-C11,112.2

## c1cc(CCCC2CCCCC2)ccn1

bond,length (Å)
C1:C2,1.388
C2:C3,1.394
C3-C4,1.503
C4-C5,1.531
C5-C6,1.523
C6-C7,1.526
C7-C8,1.528
C8-C9,1.525
C9-C10,1.524
C10-C11,1.524
C11-C12,1.526
C3:C13,1.391
C13:C14,1.391
C14:N15,1.334
N15:C1,1.337
C12-C7,1.528

angle,value (degrees)
C2-C1-N15,123.9
C1-C2-C3,119.5
C2-C3-C4,121.1
C2-C3-C13,116.8
C4-C3-C13,122.1
C3-C4-C5,112.4
C4-C5-C6,112.8
C5-C6-C7,114.3
C6-C7-C8,110.6
C6-C7-C12,112.5
C8-C7-C12,109.8
C7-C8-C9,112.1
C8-C9-C10,111.1
C9-C10-C11,110.8

## c1cc(CCCC2CCCCCCC2)ccn1

bond,length (Å)
C1:C2,1.391
C2:C3,1.391
C3-C4,1.503
C4-C5,1.532
C5-C6,1.522
C6-C7,1.529
C7-C8,1.531
C8-C9,1.525
C9-C10,1.530
C10-C11,1.537
C11-C12,1.530
C12-C13,1.530
C13-C14,1.535
C3:C15,1.394
C15:C16,1.388
C16:N17,1.337
N17:C1,1.334
C14-C7,1.537

angle,value (degrees)
C2-C1-N17,123.9
C1-C2-C3,119.5
C2-C3-C4,122.2
C2-C3-C15,116.8
C4-C3-C15,121.0
C3-C4-C5,112.0
C4-C5-C6,112.6
C5-C6-C7,114.8
C6-C7-C8,112.6
C6-C7-C14,108.8
C8-C7-C14,115.4
C7-C8-C9,117.4
C8-C9-C10,116.0
C9-C10-C11,114.4